**Bond lengths and angles, calculated (isolated molecules, atoms numbered as in the SMILES, hydrogens last)**

CC(C)(CC(F)(F)F)c1cc(S(N)(=O)=O)nnn1

bond,length (Å)
C1-C2,1.526
C2-C3,1.536
C2-C4,1.538
C4-C5,1.507
C5-F6,1.337
C5-F7,1.342
C5-F8,1.341
C2-C9,1.518
C9:C10,1.384
C10:C11,1.380
C11-S12,1.787
S12-N13,1.617
S12=O14,1.423
S12=O15,1.421
C11:N16,1.328
N16:N17,1.325
N17:N18,1.314
N18:C9,1.344

angle,value (degrees)
C1-C2-C3,109.0
C1-C2-C4,112.4
C1-C2-C9,111.6
C3-C2-C4,106.9
C3-C2-C9,106.9
C4-C2-C9,109.8
C2-C4-C5,116.3
C4-C5-F6,110.7
C4-C5-F7,112.4
C4-C5-F8,112.6
F6-C5-F7,107.2
F6-C5-F8,106.8
F7-C5-F8,106.8
C2-C9-C10,124.4

O/N=C/[C@@H]1CC[C@H](F)CN1

bond,length (Å)
O1-N2,1.402
N2=C3,1.272
C3-C4,1.492
C4-C5,1.527
C5-C6,1.524
C6-C7,1.514
C7-F8,1.392
C7-C9,1.513
C9-N10,1.455
N10-C4,1.461

angle,value (degrees)
O1-N2-C3,110.6
N2-C3-C4,119.4
C3-C4-C5,110.6
C3-C4-N10,108.3
C5-C4-N10,108.5
C4-C5-C6,110.6
C5-C6-C7,111.0
C6-C7-F8,108.8
C6-C7-C9,111.3
F8-C7-C9,109.3
C7-C9-N10,110.6
C9-N10-C4,112.6

O/N=C\[C@@H]1CC[C@@H](F)CN1

bond,length (Å)
O1-N2,1.406
N2=C3,1.275
C3-C4,1.496
C4-C5,1.530
C5-C6,1.526
C6-C7,1.511
C7-F8,1.392
C7-C9,1.514
C9-N10,1.458
N10-C4,1.462

angle,value (degrees)
O1-N2-C3,111.1
N2-C3-C4,126.9
C3-C4-C5,110.6
C3-C4-N10,108.5
C5-C4-N10,108.7
C4-C5-C6,110.6
C5-C6-C7,109.9
C6-C7-F8,109.5
C6-C7-C9,110.8
F8-C7-C9,108.5
C7-C9-N10,108.2
C9-N10-C4,111.6

O/N=C\[C@@H]1CC[C@H](F)CN1

bond,length (Å)
O1-N2,1.407
N2=C3,1.275
C3-C4,1.497
C4-C5,1.533
C5-C6,1.525
C6-C7,1.514
C7-F8,1.402
C7-C9,1.517
C9-N10,1.456
N10-C4,1.463

angle,value (degrees)
O1-N2-C3,110.9
N2-C3-C4,126.7
C3-C4-C5,111.6
C3-C4-N10,108.6
C5-C4-N10,112.7
C4-C5-C6,109.9
C5-C6-C7,111.2
C6-C7-F8,108.3
C6-C7-C9,112.0
F8-C7-C9,107.6
C7-C9-N10,113.6
C9-N10-C4,111.4

O=COCCCCO

bond,length (Å)
O1=C2,1.200
C2-O3,1.334
O3-C4,1.444
C4-C5,1.510
C5-C6,1.526
C6-C7,1.519
C7-O8,1.421

angle,value (degrees)
O1-C2-O3,125.7
C2-O3-C4,115.0
O3-C4-C5,107.6
C4-C5-C6,114.0
C5-C6-C7,113.7
C6-C7-O8,112.9

Cc1c(C=O)nnc2cncc(S(=O)(=O)[C@@H](CN)CO)c12

bond,length (Å)
C1-C2,1.500
C2:C3,1.393
C3-C4,1.494
C4=O5,1.208
C3:N6,1.357
N6:N7,1.291
N7:C8,1.358
C8:C9,1.423
C9:N10,1.303
N10:C11,1.361
C11:C12,1.376
C12-S13,1.793
S13=O14,1.441
S13=O15,1.432
S13-C16,1.786
C16-C17,1.544
C17-N18,1.448
C16-C19,1.531
C19-O20,1.406
C12:C21,1.444
C21:C2,1.427
C21:C8,1.417

angle,value (degrees)
C1-C2-C3,118.8
C1-C2-C21,126.0
C3-C2-C21,115.1
C2-C3-C4,124.8
C2-C3-N6,125.5
C4-C3-N6,109.6
C3-C4-O5,125.6
C3-N6-N7,119.9
N6-N7-C8,118.7
N7-C8-C9,113.7
N7-C8-C21,125.2
C9-C8-C21,121.1
C8-C9-N10,123.8
C9-N10-C11,116.1